Proton affinities (calculated, gas phase, 298.15 K, ±0.02 eV):

ClCC1CCO1:

ion formed     atom  proton affinity (eV)
ClCC1CC[OH+]1  O     8.542

Fc1ccc(Cl)nc1:

ion formed         atom  proton affinity (eV)
Fc1ccc(Cl)[nH+]c1  N     9.087

C#CCNC(=O)C(N)S:

ion formed            atom  proton affinity (eV)
C#CCNC(=O)C([NH3+])S  N     9.404
C#CCNC(=[OH+])C(N)S   O     9.337
C#CCNC(=O)C(N)[SH2+]  S     8.510

FC(F)(F)COCBr:

ion formed         atom  proton affinity (eV)
FC(F)(F)C[OH+]CBr  O     7.365

O=C(O)CC(CO)CO:

ion formed           atom  proton affinity (eV)
O=C(O)CC(CO)C[OH2+]  O     9.244
OCC(CO)CC(O)=[OH+]   O     9.123

CC(C)CSCC1CC1:

ion formed         atom  proton affinity (eV)
CC(C)C[SH+]CC1CC1  S     9.022

COC=CO:

ion formed   atom  proton affinity (eV)
C[OH+]C=CO   O     8.197
COC=C[OH2+]  O     7.922

O=C(O)C1CCN(F)C1:

ion formed            atom  proton affinity (eV)
O=C(O)C1CC[NH+](F)C1  N     9.127
OC(=[OH+])C1CCN(F)C1  O     8.621

C#CCC(N)C(=O)OC:

ion formed            atom  proton affinity (eV)
C#CCC([NH3+])C(=O)OC  N     9.566
C#CCC(N)C(=[OH+])OC   O     9.134

CCOC(=O)NCO:

ion formed       atom  proton affinity (eV)
CCOC(=[OH+])NCO  O     9.023
CC[OH+]C(=O)NCO  O     8.107